# Reaction enthalpies from bond strengths, computed (isolated molecules, 298.15 K, bond dissociation enthalpies in kJ/mol, from a machine-learned potential, ±2 kJ/mol)

CN(C)CCc1cccc(CN)c1 + [H][H] -> N + Cc1cccc(CCN(C)C)c1
Broken: N-C in CN(C)CCc1cccc(CN)c1 306, H-H in [H][H] 435
Formed: N-H in N 449, C-H in Cc1cccc(CCN(C)C)c1 374
ΔH = 741 - 823 = -82 kJ/mol

C=CCNC(=O)NCBr + F -> C=CF + CNC(=O)NCBr
Broken: C-C in C=CCNC(=O)NCBr 397, F-H in F 570
Formed: C-F in C=CF 519, C-H in CNC(=O)NCBr 396
ΔH = 967 - 915 = 52 kJ/mol

Nc1nccc(F)n1 + C -> Cc1nccc(F)n1 + N
Broken: C-N in Nc1nccc(F)n1 472, C-H in C 438
Formed: C-C in Cc1nccc(F)n1 434, N-H in N 449
ΔH = 910 - 883 = 27 kJ/mol

Oc1cccc(C2CC2)n1 + ClCl -> Cl + Oc1ccc(Cl)c(C2CC2)n1
Broken: H-C in Oc1cccc(C2CC2)n1 476, Cl-Cl in ClCl 242
Formed: H-Cl in Cl 431, C-Cl in Oc1ccc(Cl)c(C2CC2)n1 410
ΔH = 718 - 841 = -123 kJ/mol